Computed bond strengths (gas phase, 298.15 K, ±1.9 kJ/mol)

CC#CCC(=S)OC:

bond  radicals formed                         bond dissociation enthalpy (kJ/mol)
C-C   methyl radical ([CH3]) + [C]#CCC(=S)OC  527
C-C   [C]#CC + [CH2]C(=S)OC                   466
C-H   [CH2]OC(=S)CC#CC + hydrogen atom ([H])  416
C-O   CC#CC[C]=S + methoxy radical (C[O])     403
C-H   [CH2]C#CCC(=S)OC + hydrogen atom ([H])  381
C-H   CC#C[CH]C(=S)OC + hydrogen atom ([H])   332
C-C   [CH2]C#CC + CO[C]=S                     318
C-O   CC#CCC([O])=S + methyl radical ([CH3])  253

CC#CCC(O)=S:

bond  radicals formed                        bond dissociation enthalpy (kJ/mol)
C-C   methyl radical ([CH3]) + [C]#CCC(O)=S  529
C-C   [C]#CC + [CH2]C(O)=S                   460
C-O   CC#CC[C]=S + hydroxyl radical ([OH])   438
C-H   [CH2]C#CCC(O)=S + hydrogen atom ([H])  382
O-H   CC#CCC([O])=S + hydrogen atom ([H])    342
C-H   CC#C[CH]C(O)=S + hydrogen atom ([H])   328
C-C   [CH2]C#CC + O[C]=S                     324

CC(=O)CC(=S)CO:

bond  radicals formed                              bond dissociation enthalpy (kJ/mol)
O-H   CC(=O)CC(=S)C[O] + hydrogen atom ([H])       444
C-H   [CH2]C(=O)CC(=S)CO + hydrogen atom ([H])     403
C-C   methyl radical ([CH3]) + O=[C]CC(=S)CO       355
C-C   CC(=O)C[C]=S + [CH2]O                        349
C-H   CC(=O)[CH]C(=S)CO + hydrogen atom ([H])      346
C-C   [CH2]C(C)=O + OC[C]=S                        334
C-O   [CH2]C(=S)CC(C)=O + hydroxyl radical ([OH])  328
C-H   CC(=O)CC(=S)[CH]O + hydrogen atom ([H])      289
C-C   acetyl radical (C[C]=O) + [CH2]C(=S)CO       278

CC(=O)NCC=S:

bond  radicals formed                        bond dissociation enthalpy (kJ/mol)
N-H   CC(=O)[N]CC=S + hydrogen atom ([H])    464
C-H   [CH2]C(=O)NCC=S + hydrogen atom ([H])  412
C-N   acetyl radical (C[C]=O) + [NH]CC=S     407
C-H   CC(=O)NC[C]=S + hydrogen atom ([H])    392
C-C   methyl radical ([CH3]) + O=[C]NCC=S    374
C-C   [CH2]NC(C)=O + [CH]=S                  334
C-N   CC([NH])=O + [CH2]C=S                  323
C-H   CC(=O)N[CH]C=S + hydrogen atom ([H])   288